Bond strengths (computed, gas phase, 298.15 K, from a machine-learned potential, ±0.5 kcal/mol):

Nc1cccc(C(=O)O)c1:

bond	radicals formed	bond dissociation enthalpy (kcal/mol)
C-N	[NH2] (amino radical) + O=C(O)c1c[c]ccc1	104.7
C-C	Nc1c[c]ccc1 + O=[C]O	106.9
C-O	Nc1cccc([C]=O)c1 + [OH] (hydroxyl radical)	109.4
N-H	[NH]c1cccc(C(=O)O)c1 + [H] (hydrogen atom)	92.1
C-H	Nc1[c]ccc(C(=O)O)c1 + [H] (hydrogen atom)	113.3
C-H	Nc1c[c]cc(C(=O)O)c1 + [H] (hydrogen atom)	112.8
C-H	Nc1cc[c]c(C(=O)O)c1 + [H] (hydrogen atom)	114.8
O-H	Nc1cccc(C([O])=O)c1 + [H] (hydrogen atom)	109.2
C-H	Nc1[c]c(C(=O)O)ccc1 + [H] (hydrogen atom)	114.5

C=CCCCC(Cl)C(=O)OC:

bond	radicals formed	bond dissociation enthalpy (kcal/mol)
C-C	[CH]=C (vinyl radical) + [CH2]CCC(Cl)C(=O)OC	100.5
C-C	[CH2]C=C (allyl radical) + [CH2]CC(Cl)C(=O)OC	74.6
C-C	[CH2]CC=C + [CH2]C(Cl)C(=O)OC	89.6
C-C	[CH2]CCC=C + COC(=O)[CH]Cl	82.8
C-Cl	C=CCCC[CH]C(=O)OC + [Cl] (chlorine atom)	75.3
C-C	C=CCCC[CH]Cl + CO[C]=O	87.4
C-O	C=CCCCC(Cl)[C]=O + C[O] (methoxy radical)	100.7
C-O	C=CCCCC(Cl)C([O])=O + [CH3] (methyl radical)	87.9
C-H	[CH]=CCCCC(Cl)C(=O)OC + [H] (hydrogen atom)	111.2
C-H	C=[C]CCCC(Cl)C(=O)OC + [H] (hydrogen atom)	107.8
C-H	C=C[CH]CCC(Cl)C(=O)OC + [H] (hydrogen atom)	85.6
C-H	C=CC[CH]CC(Cl)C(=O)OC + [H] (hydrogen atom)	98.9
C-H	C=CCC[CH]C(Cl)C(=O)OC + [H] (hydrogen atom)	98.1
C-H	C=CCCC[C](Cl)C(=O)OC + [H] (hydrogen atom)	89.5
C-H	[CH2]OC(=O)C(Cl)CCCC=C + [H] (hydrogen atom)	99.6

C=Cc1ncc(SC)cn1:

bond	radicals formed	bond dissociation enthalpy (kcal/mol)
C-C	[CH]=C (vinyl radical) + CSc1cn[c]nc1	115.7
C-S	C=Cc1nc[c]cn1 + C[S]	87.7
C-S	C=Cc1ncc([S])cn1 + [CH3] (methyl radical)	66.7
C-H	[CH]=Cc1ncc(SC)cn1 + [H] (hydrogen atom)	112.4
C-H	C=[C]c1ncc(SC)cn1 + [H] (hydrogen atom)	112.3
C-H	C=Cc1n[c]c(SC)cn1 + [H] (hydrogen atom)	105.1
C-H	[CH2]Sc1cnc(C=C)nc1 + [H] (hydrogen atom)	94.4

COC(=O)C[Si](C)(C)c1cc(C#N)c[nH]1:

bond	radicals formed	bond dissociation enthalpy (kcal/mol)
C-O	[CH3] (methyl radical) + C[Si](C)(CC([O])=O)c1cc(C#N)c[nH]1	89.2
C-O	C[O] (methoxy radical) + C[Si](C)(C[C]=O)c1cc(C#N)c[nH]1	102.6
C-C	CO[C]=O + [CH2][Si](C)(C)c1cc(C#N)c[nH]1	99.2
C-Si	[CH2]C(=O)OC + C[Si](C)c1cc(C#N)c[nH]1	93.8
C-Si	COC(=O)C[Si](C)c1cc(C#N)c[nH]1 + [CH3] (methyl radical)	92.4
C-Si	COC(=O)C[Si](C)C + N#Cc1c[c][nH]c1	119.9
C-C	COC(=O)C[Si](C)(C)c1c[c]c[nH]1 + [C]#N	143.2
C-H	[CH2]OC(=O)C[Si](C)(C)c1cc(C#N)c[nH]1 + [H] (hydrogen atom)	99.9
C-H	COC(=O)[CH][Si](C)(C)c1cc(C#N)c[nH]1 + [H] (hydrogen atom)	96.9
C-H	[CH2][Si](C)(CC(=O)OC)c1cc(C#N)c[nH]1 + [H] (hydrogen atom)	101.5
C-H	COC(=O)C[Si](C)(C)c1[c]c(C#N)c[nH]1 + [H] (hydrogen atom)	119.9
C-H	COC(=O)C[Si](C)(C)c1cc(C#N)[c][nH]1 + [H] (hydrogen atom)	120.6
N-H	COC(=O)C[Si](C)(C)C1=CC(C#N)=C[N]1 + [H] (hydrogen atom)	103.1

c1cc2ncsc2cn1:

bond	radicals formed	bond dissociation enthalpy (kcal/mol)
C-H	[c]1cc2ncsc2cn1 + [H] (hydrogen atom)	108.7
C-H	[c]1cncc2scnc12 + [H] (hydrogen atom)	115.1
C-H	[c]1nc2ccncc2s1 + [H] (hydrogen atom)	110.8
C-H	[c]1nccc2ncsc12 + [H] (hydrogen atom)	106.9